## Geometry and vibrations of CC(=O)[C@H]1CC[C@H](C[C@@]2(N(C)C)CC[C@H](/C=N\O)CC2)NC1, C17H31N3O2 (calculated, isolated molecules, Å, at the energy minimum)

53
CC(=O)[C@H]1CC[C@H](C[C@@]2(N(C)C)CC[C@H](/C=N\O)CC2)NC1 C17H31N3O2
C -6.2593 -0.5046 -1.2398
C -4.8805 -0.3952 -1.8391
O -4.6957 -0.4764 -3.0350
C -3.7326 -0.2004 -0.8711
C -3.2324 -1.5718 -0.3961
C -2.0256 -1.4139 0.5214
C -0.9263 -0.5857 -0.1453
C 0.2699 -0.3894 0.7858
C 1.6571 -0.4469 0.1136
N 1.7533 -1.7425 -0.6057
C 1.7404 -2.9041 0.2709
C 2.8856 -1.8517 -1.5107
C 1.7927 0.7003 -0.8934
C 1.6363 2.0833 -0.2538
C 2.3153 2.1893 1.1239
C 2.9018 3.5476 1.3454
N 3.0757 4.1410 2.4623
O 2.6236 3.3490 3.5360
C 3.3890 1.1063 1.2622
C 2.7617 -0.2886 1.1990
N -1.4247 0.7115 -0.6124
C -2.5746 0.5754 -1.4982
H -6.5577 0.4738 -0.8599
H -6.2564 -1.1901 -0.3923
H -6.9706 -0.8346 -1.9904
H -4.1038 0.3487 0.0023
H -2.9461 -2.1539 -1.2766
H -4.0302 -2.1198 0.1094
H -2.3270 -0.9190 1.4518
H -1.6342 -2.3975 0.7919
H -0.5839 -1.1278 -1.0317
H 0.2387 -1.1405 1.5769
H 0.1685 0.5691 1.2996
H 0.8621 -2.9022 0.9108
H 2.6310 -2.9831 0.9112
H 1.6962 -3.8008 -0.3452
H 2.8884 -2.8554 -1.9325
H 2.7987 -1.1498 -2.3344
H 3.8589 -1.6973 -1.0192
H 1.0566 0.5798 -1.6886
H 2.7803 0.6479 -1.3509
H 2.0787 2.8161 -0.9329
H 0.5795 2.3341 -0.1755
H 1.5863 2.0220 1.9180
H 3.2525 4.1248 0.4966
H 2.7937 3.9216 4.2866
H 3.9227 1.2311 2.2044
H 4.1225 1.2291 0.4609
H 2.3409 -0.5326 2.1775
H 3.5560 -1.0151 1.0174
H -1.6946 1.2620 0.1977
H -2.9038 1.5699 -1.8004
H -2.2542 0.0573 -2.4028

Frequencies (harmonic, cm-1): 16, 22, 38, 41, 48, 58, 76, 114, 122, 130, 154, 165, 189, 207, 213, 225, 233, 246, 266, 282, 300, 316, 331, 349, 377, 412, 421, 433, 448, 463, 467, 480, 485, 503, 557, 578, 583, 587, 594, 627, 696, 722, 783, 810, 813, 830, 847, 882, 888, 899, 916, 918, 924, 952, 961, 966, 983, 987, 1000, 1009, 1044, 1045, 1066, 1069, 1088, 1103, 1115, 1119, 1126, 1139, 1141, 1149, 1151, 1166, 1177, 1186, 1194, 1206, 1227, 1257, 1266, 1270, 1280, 1294, 1298, 1314, 1319, 1321, 1329, 1336, 1345, 1349, 1361, 1364, 1370, 1377, 1381, 1389, 1391, 1397, 1406, 1411, 1413, 1441, 1468, 1472, 1477, 1482, 1484, 1485, 1490, 1493, 1496, 1501, 1503, 1506, 1508, 1520, 1523, 1525, 1703, 1766, 2940, 2958, 3000, 3006, 3024, 3027, 3029, 3034, 3035, 3041, 3047, 3052, 3056, 3062, 3064, 3074, 3074, 3079, 3084, 3087, 3092, 3096, 3102, 3109, 3110, 3136, 3141, 3157, 3162, 3466, 3845
Zero-point energy: 298.4 kcal/mol
Entropy at 298.15 K (vibrations below 60 cm^-1 counted as 60): 666.6 J/(mol K)
Rotational constants (GHz): 0.417, 0.137, 0.116